Calculated isomers (isolated molecules, 298.15 K):

C6H10O4 (±0.009 eV)

isomer,enthalpy above the lowest of these (eV)
COCC(=O)/C=C/C(O)O,0.000
COCC(=O)/C=C\C(O)O,0.014

C15H11ClO2 (±0.012 eV)

isomer,enthalpy above the lowest of these (eV)
O=C(O)c1cccc(/C=C/c2ccc(Cl)cc2)c1,0.000
O=C(O)c1cccc(/C=C\c2ccc(Cl)cc2)c1,0.126

C14H28N4O4S2 (±0.015 eV)

isomer,enthalpy above the lowest of these (eV)
CO[C@]12CCCN(C(C)C)[C@@]1(S(N)(=O)=O)CCS[C@]2(N)NC(C)=O,0.000
CO[C@]12CCCN(C(C)C)[C@@]1(S(N)(=O)=O)CCS[C@@]2(N)NC(C)=O,0.176
CO[C@]12CCCN(C(C)C)[C@]1(S(N)(=O)=O)CCS[C@]2(N)NC(C)=O,0.230
CO[C@]12CCCN(C(C)C)[C@]1(S(N)(=O)=O)CCS[C@@]2(N)NC(C)=O,0.355

C14H15BrOS (±0.03 eV)

isomer,enthalpy above the lowest of these (eV)
COc1ccc([C@H](Br)CCc2cccs2)cc1,0.000
COc1ccc(CC[C@H](Br)c2cccs2)cc1,0.033

C14H21N5O2 (±0.013 eV)

isomer,enthalpy above the lowest of these (eV)
Cn1cnc(C(=O)N[C@]23CCC[C@@H]2[C@H]2CCN[C@H]2OC3)n1,0.000
Cn1cnc(C(=O)N[C@]23CCC[C@H]2[C@H]2CCN[C@H]2OC3)n1,0.004
Cn1cnc(C(=O)N[C@]23CCC[C@H]2[C@@H]2CCN[C@H]2OC3)n1,0.060
Cn1cnc(C(=O)N[C@]23CCC[C@H]2[C@H]2CCN[C@@H]2OC3)n1,0.149

C9H11F3N2OS (±0.011 eV)

isomer,enthalpy above the lowest of these (eV)
N#C[C@H]1C[C@H]2NCSCC[C@@]12OC(F)(F)F,0.000
N#C[C@H]1C[C@@H]2NCSCC[C@@]12OC(F)(F)F,0.062
N#C[C@H]1C[C@@H]2NCSCC[C@]12OC(F)(F)F,0.112
N#C[C@H]1C[C@H]2NCSCC[C@]12OC(F)(F)F,0.221

C12H14N2O (±0.011 eV)

isomer,enthalpy above the lowest of these (eV)
CO/C(CC#N)=N/CCc1ccccc1,0.000
CO/C(CC#N)=N\CCc1ccccc1,0.188

C5H9NO3 (±0.018 eV)

isomer,enthalpy above the lowest of these (eV)
NC/C=C\[C@H](O)C(=O)O,0.000
NCC/C=C/C(=O)OO,2.601
CC[C@H](O)/C=C/[N+](=O)[O-],3.178
COC/C=C/C[N+](=O)[O-],3.744